Bonds broken and formed (computed, isolated molecules, 298.15 K, bond dissociation enthalpies in kJ/mol, ±2 kJ/mol)

C#CCOc1cccc(N)c1 + ClCl → Cl + C#CCOc1cccc(N)c1Cl: ΔH -118 kJ/mol
  broken: H-C in C#CCOc1cccc(N)c1 474, Cl-Cl in ClCl 242
  formed: H-Cl in Cl 431, C-Cl in C#CCOc1cccc(N)c1Cl 403